# Geometry of COCC[C@]1(N)C[C@@H]2CCCCC[C@@H]2C1, C13H25NO (computed, gas phase, Å, at the energy minimum)

40
COCC[C@]1(N)C[C@@H]2CCCCC[C@@H]2C1 C13H25NO
C 1.7598 3.0930 1.5570
C -0.5520 -0.3100 -1.2630
H -0.2557 0.6888 2.5205
C -2.2215 -2.2198 -1.7124
C 1.8502 0.9200 2.9369
C -1.5342 -4.3619 -2.3239
H 0.4940 -1.6940 -2.3222
H 2.6850 2.8361 1.0313
H 1.9030 0.5867 3.9756
C -0.4682 1.2001 -1.0527
H -2.5215 -4.5985 -2.7320
H -1.3928 1.5439 -0.5788
C 0.8027 0.0964 0.7304
H 0.4114 3.5158 -0.0597
H -0.7752 -4.8868 -2.8963
C 0.7108 1.4179 -0.0944
H 2.5806 2.8468 3.5214
H 0.8348 2.7332 3.4528
C 0.6885 0.2057 2.2471
H 0.6255 -0.8147 2.6357
H 2.7889 0.6108 2.4664
H -3.2204 -2.4234 -2.1171
H -1.9780 -0.4379 -2.8732
C -1.9111 -0.7414 -1.8253
H -0.0158 -1.8674 0.1810
H -0.3574 1.7486 -1.9912
H -1.4977 -4.6966 -1.2827
H 1.6218 1.4945 -0.6904
H 1.7677 -0.3622 0.5095
H 0.5420 -0.2168 -2.9825
C -0.2967 -0.8131 0.1574
O -1.2639 -2.9830 -2.4229
C 0.5648 2.7235 0.6784
H -1.2137 -0.6993 0.7462
H 1.7761 4.1760 1.6964
H -0.3448 2.7018 1.2876
H -2.2244 -2.5296 -0.6602
N 0.5872 -0.7107 -2.0985
C 1.7535 2.4406 2.9342
H -2.7033 -0.2133 -1.2863

Rotational constants (GHz): 1.431, 0.279, 0.256